# Reaction enthalpies from bond strengths, calculated (isolated molecules, 298.15 K, bond dissociation enthalpies in kcal/mol, from a machine-learned potential, ±0.5 kcal/mol)

O=C(CO)NCCO + N (ammonia) -> NC(=O)NCCO + CO (methanol); broken C-C in O=C(CO)NCCO 86.5, N-H in N (ammonia) 107.2; formed C-N in NC(=O)NCCO 97.6, C-H in CO (methanol) 96.0; ΔH 193.7 - 193.6 = 0.1 kcal/mol